**Computed tautomers (gas phase, 298.15 K, ±0.5 kcal/mol)**

| tautomer A | tautomer B | ΔH (A to B) (kcal/mol) | ΔG (A to B) (kcal/mol) |
| --- | --- | --- | --- |
| C=CCNC(=O)NCC(C)C | C=CCNC(O)=NCC(C)C | 16.9 | 16.9 |
| C=CCNC(=O)NCC(C)C | C=CCN=C(O)NCC(C)C | 16.5 | 17.2 |
| NCCCCCC(=O)O | NCCCCC=C(O)O | 23.9 | 25.5 |
| CSCC(=O)SCCCO | CSC=C(O)SCCCO | 17.2 | 17.2 |
| O=C(O)c1[nH]c(N=Cc2cncnn2)cc1O | O=C(O)C1N=C(N=Cc2cncnn2)C=C1O | 15.6 | 15.8 |
| O=C(O)c1[nH]c(N=Cc2cncnn2)cc1O | O=C1C=C(N=Cc2cncnn2)NC1=C(O)O | 21.8 | 22.2 |
| O=C(O)c1[nH]c(N=Cc2cncnn2)cc1O | O=C1CC(N=Cc2cncnn2)=NC1=C(O)O | 17.2 | 17.4 |
| O=C(O)c1[nH]c(N=Cc2cncnn2)cc1O | OC1=CC(N=Cc2cncnn2)=NC1=C(O)O | 23.7 | 23.6 |
| COC(=O)C1CCC(C(C)(C)C)CC1 | COC(O)=C1CCC(C(C)(C)C)CC1 | 28.0 | 27.6 |
| Cc1cccc(NC(=O)CN(C)C)c1 | Cc1cccc(N=C(O)CN(C)C)c1 | 13.3 | 13.4 |
| Cc1cccc(NC(=O)CN(C)C)c1 | Cc1cccc(NC(O)=CN(C)C)c1 | 22.9 | 22.5 |
| C=NC(=O)CC1CC1 | C=NC(O)=CC1CC1 | 11.0 | 11.8 |
| FCCOc1ccn[nH]1 | FCCOc1cc[nH]n1 | -3.2 | -3.1 |
| NC(=O)C=CC[N+](=O)[O-] | NC(=O)CC=C=[N+]([O-])O | 37.1 | 37.9 |
| NC(=O)C=CC[N+](=O)[O-] | NC(=O)CC=C[N+](=O)[O-] | 1.1 | 2.0 |
| NC(=O)C=CC[N+](=O)[O-] | N=C(O)C=CC[N+](=O)[O-] | 11.6 | 12.1 |
| NC(=O)C=CC[N+](=O)[O-] | N=C(O)CC=C=[N+]([O-])O | 51.0 | 50.8 |
| CN(C)c1cc(F)[nH]n1 | CN(C)c1cc(F)n[nH]1 | -1.3 | -1.3 |
| CP(CS)NS(=O)(=O)c1nn[nH]n1 | CP(CS)NS(=O)(=O)c1nnn[nH]1 | 0.4 | 0.5 |
| C#CC(O)NC(=O)c1ccccc1 | C#CC(O)N=C(O)c1ccccc1 | 12.9 | 13.1 |